Conformers, calculated (gas phase, atoms numbered as in the SMILES, hydrogens last, ±0.1 kcal/mol):

**C#C/C=C/C=C\C=C/[N+](=O)[O-]**

conformer: shape, energy above the lowest (kcal/mol)
- 1: C3-C4-C5-C6 -179°; C5-C6-C7-C8 179°; C7-C8-N9-O10 179°, 0.00
- 2: C3-C4-C5-C6 39°; C5-C6-C7-C8 -168°; C7-C8-N9-O10 6°, 2.95
- 3: C3-C4-C5-C6 177°; C5-C6-C7-C8 -50°; C7-C8-N9-O10 -31°, 5.17

**COc1ccc(/C=C/N(C)CCO)cc1**

- 1: C1-O2-C3-C4 179°; C5-C6-C7-C8 19°; C7-C8-N9-C10 -8°; C8-N9-C11-C12 -144°; N9-C11-C12-O13 56°, 0.00
- 2: C1-O2-C3-C4 180°; C5-C6-C7-C8 -13°; C7-C8-N9-C10 -10°; C8-N9-C11-C12 -145°; N9-C11-C12-O13 55°, 0.25
- 3: C1-O2-C3-C4 0°; C5-C6-C7-C8 -20°; C7-C8-N9-C10 -10°; C8-N9-C11-C12 -145°; N9-C11-C12-O13 56°, 0.46
- 4: C1-O2-C3-C4 180°; C5-C6-C7-C8 19°; C7-C8-N9-C10 -9°; C8-N9-C11-C12 -74°; N9-C11-C12-O13 -56°, 0.76
- 5: C1-O2-C3-C4 -1°; C5-C6-C7-C8 -171°; C7-C8-N9-C10 -147°; C8-N9-C11-C12 83°; N9-C11-C12-O13 58°, 1.05

**COc1ccc(/C=C\N(C)CCO)cc1**

- 1: C1-O2-C3-C4 2°; C5-C6-C7-C8 -144°; C7-C8-N9-C10 -131°; C8-N9-C11-C12 -73°; N9-C11-C12-O13 -64°, 0.00
- 2: C1-O2-C3-C4 1°; C5-C6-C7-C8 -37°; C7-C8-N9-C10 -37°; C8-N9-C11-C12 -140°; N9-C11-C12-O13 59°, 0.18
- 3: C1-O2-C3-C4 -180°; C5-C6-C7-C8 -34°; C7-C8-N9-C10 -38°; C8-N9-C11-C12 -141°; N9-C11-C12-O13 59°, 0.19
- 4: C1-O2-C3-C4 180°; C5-C6-C7-C8 109°; C7-C8-N9-C10 -163°; C8-N9-C11-C12 -66°; N9-C11-C12-O13 164°, 1.02
- 5: C1-O2-C3-C4 179°; C5-C6-C7-C8 -132°; C7-C8-N9-C10 -146°; C8-N9-C11-C12 67°; N9-C11-C12-O13 58°, 1.36

**O=[N+]([O-])c1ccc(N2C[C@H]2OC(F)(F)F)cc1**

- 1: O1-N2-C4-C5 -1°; C6-C7-N8-C9 132°; C9-C10-O11-C12 161°; C10-O11-C12-F13 179°, 0.00
- 2: O1-N2-C4-C5 179°; C6-C7-N8-C9 130°; C9-C10-O11-C12 -91°; C10-O11-C12-F13 -179°, 0.96
- 3: O1-N2-C4-C5 180°; C6-C7-N8-C9 43°; C9-C10-O11-C12 -170°; C10-O11-C12-F13 64°, 2.70
- 4: O1-N2-C4-C5 -179°; C6-C7-N8-C9 -135°; C9-C10-O11-C12 -92°; C10-O11-C12-F13 63°, 2.80

**O=C([SiH3])/C=C/CO**

- 1: O1-C2-C4-C5 180°; C4-C5-C6-O7 3°; C5-C6-O7-H15 67°, 0.00
- 2: O1-C2-C4-C5 180°; C4-C5-C6-O7 -126°; C5-C6-O7-H15 63°, 0.20
- 3: O1-C2-C4-C5 180°; C4-C5-C6-O7 1°; C5-C6-O7-H15 -178°, 0.27
- 4: O1-C2-C4-C5 178°; C4-C5-C6-O7 -136°; C5-C6-O7-H15 -174°, 1.02
- 5: O1-C2-C4-C5 0°; C4-C5-C6-O7 0°; C5-C6-O7-H15 180°, 1.34

**FC(F)[C@H]1C[C@H]2CCC[C@@H]1C2**

- 1: F1-C2-C4-C5 -180°; C5 on C6 axial; C4 on C10 axial, 0.00
- 2: F1-C2-C4-C5 64°; C5 on C6 axial; C4 on C10 axial, 1.75
- 3: F1-C2-C4-C5 67°, 6.09
- 4: F1-C2-C4-C5 72°, 6.78